# Proton affinities, computed (gas phase, 298.15 K, machine-learned potential, ±0.5 kcal/mol)

## CC(=O)OC1CCN(C#N)C(=O)C1

{"ion_formed": "CC(=O)OC1CCN(C#N)C(=[OH+])C1", "atom": "O", "proton_affinity_kcal_per_mol": 201.7}
{"ion_formed": "CC(=O)OC1CCN(C#[NH+])C(=O)C1", "atom": "N", "proton_affinity_kcal_per_mol": 198.3}
{"ion_formed": "CC(=[OH+])OC1CCN(C#N)C(=O)C1", "atom": "O", "proton_affinity_kcal_per_mol": 190.2}
{"ion_formed": "CC(=O)[OH+]C1CCN(C#N)C(=O)C1", "atom": "O", "proton_affinity_kcal_per_mol": 169.0}

## COC1CCN(C(C)=O)C1

{"ion_formed": "COC1CCN(C(C)=[OH+])C1", "atom": "O", "proton_affinity_kcal_per_mol": 223.0}

## CC(=O)Oc1cccc(CCN(C)C)c1

{"ion_formed": "CC(=O)Oc1cccc(CC[NH+](C)C)c1", "atom": "N", "proton_affinity_kcal_per_mol": 242.6}
{"ion_formed": "CC(=[OH+])Oc1cccc(CCN(C)C)c1", "atom": "O", "proton_affinity_kcal_per_mol": 206.1}
{"ion_formed": "CC(=O)[OH+]c1cccc(CCN(C)C)c1", "atom": "O", "proton_affinity_kcal_per_mol": 186.4}

## CCn1cnnn1

{"ion_formed": "CCn1c[nH+]nn1", "atom": "N", "proton_affinity_kcal_per_mol": 210.5}
{"ion_formed": "CCn1cn[nH+]n1", "atom": "N", "proton_affinity_kcal_per_mol": 209.7}
{"ion_formed": "CCn1cnn[nH+]1", "atom": "N", "proton_affinity_kcal_per_mol": 194.4}

## NC(=O)c1cnn[nH]1

{"ion_formed": "NC(=O)c1c[nH+]n[nH]1", "atom": "N", "proton_affinity_kcal_per_mol": 211.5}
{"ion_formed": "NC(=O)c1cn[nH+][nH]1", "atom": "N", "proton_affinity_kcal_per_mol": 200.2}
{"ion_formed": "NC(=[OH+])c1cnn[nH]1", "atom": "O", "proton_affinity_kcal_per_mol": 194.0}

## O=C1OC(C2CC2)CC1F

{"ion_formed": "[OH+]=C1OC(C2CC2)CC1F", "atom": "O", "proton_affinity_kcal_per_mol": 198.5}
{"ion_formed": "O=C1[OH+]C(C2CC2)CC1F", "atom": "O", "proton_affinity_kcal_per_mol": 180.8}